# Calculated proton affinities of COC(=O)N1CC(CN)CC1=O (isolated molecules, 298.15 K, ±2 kJ/mol)

{"ion_formed": "COC(=[OH+])N1CC(CN)CC1=O", "atom": "O", "proton_affinity_kj_per_mol": 923.1}
{"ion_formed": "COC(=O)N1CC(CN)CC1=[OH+]", "atom": "O", "proton_affinity_kj_per_mol": 922.3}
{"ion_formed": "COC(=O)N1CC(C[NH3+])CC1=O", "atom": "N", "proton_affinity_kj_per_mol": 904.1}